## Bonds broken and formed, computed (isolated molecules, 298.15 K, bond dissociation enthalpies in kcal/mol, ±0.5 kcal/mol)

C=CS(=O)(=O)CCS + CCl -> CCS + C=CS(=O)(=O)CCl
Broken: C-C in C=CS(=O)(=O)CCS 85.7, C-Cl in CCl 83.6
Formed: C-C in CCS 83.7, C-Cl in C=CS(=O)(=O)CCl 81.9
ΔH = 169.3 - 165.6 = 3.7 kcal/mol